Conformers, computed (isolated molecules, atoms numbered as in the SMILES, hydrogens last, machine-learned potential, ±0.4 kJ/mol):

C[C@](O)(c1[nH]nnc1N)[C@@H](CO)c1c(Cl)cccc1NN:

conformer: shape | relative energy (kJ/mol)
1: C1-C2-O3-H25 93°; C1-C2-C4-N5 -36°; N7-C8-N9-H27 12°; C1-C2-C10-C11 169°; C2-C10-C11-O12 57°; hydrogen bond N20-H···O12 1.79 Å | 0.0
2: C1-C2-O3-H25 -141°; C1-C2-C4-N5 -38°; N7-C8-N9-H27 -97°; C1-C2-C10-C11 -161°; C2-C10-C11-O12 -63°; hydrogen bond N9-H···O12 2.19 Å; hydrogen bond N20-H···O3 1.88 Å | 11.9
3: C1-C2-O3-H25 160°; C1-C2-C4-N5 98°; N7-C8-N9-H27 -7°; C1-C2-C10-C11 -175°; C2-C10-C11-O12 61°; hydrogen bond O3-H···O12 1.82 Å; hydrogen bond N20-H···O3 1.83 Å | 28.6
4: C1-C2-O3-H25 92°; C1-C2-C4-N5 138°; N7-C8-N9-H27 121°; C1-C2-C10-C11 -59°; C2-C10-C11-O12 -73°; hydrogen bond O3-H···O12 1.88 Å | 29.3
5: C1-C2-O3-H25 -49°; C1-C2-C4-N5 -28°; N7-C8-N9-H27 152°; C1-C2-C10-C11 -63°; C2-C10-C11-O12 180° | 36.8

C[C@](O)(c1nnns1)C(F)F:

1: C1-C2-O3-H15 -141°; C1-C2-C4-N5 126°; C1-C2-C9-F10 176°; hydrogen bond O3-H···N5 2.11 Å | 0.0
2: C1-C2-O3-H15 69°; C1-C2-C4-N5 -55°; C1-C2-C9-F10 177° | 0.8
3: C1-C2-O3-H15 -113°; C1-C2-C4-N5 112°; C1-C2-C9-F10 62°; hydrogen bond O3-H···N5 2.05 Å | 3.5
4: C1-C2-O3-H15 62°; C1-C2-C4-N5 -44°; C1-C2-C9-F10 53° | 4.8

C[C@H](O)/C(=C\c1ccccc1Br)c1ccno1:

1: C1-C2-O3-H22 172°; C1-C2-C4-C5 -114°; C4-C5-C6-C7 111°; C2-C4-C13-C14 15° | 0.0
2: C1-C2-O3-H22 180°; C1-C2-C4-C5 -109°; C4-C5-C6-C7 -61°; C2-C4-C13-C14 11° | 4.0
3: C1-C2-O3-H22 54°; C1-C2-C4-C5 -115°; C4-C5-C6-C7 -54°; C2-C4-C13-C14 20° | 6.5
4: C1-C2-O3-H22 62°; C1-C2-C4-C5 -112°; C4-C5-C6-C7 52°; C2-C4-C13-C14 18° | 7.9
5: C1-C2-O3-H22 -84°; C1-C2-C4-C5 -115°; C4-C5-C6-C7 -52°; C2-C4-C13-C14 -1° | 10.5

C[C@H](O)/C(=N\O)c1ccc2nc(S(C)(=O)=O)cc(S(C)(=O)=O)c2c1:

1: C1-C2-O3-H29 167°; C1-C2-C4-N5 -88°; C4-N5-O6-H30 -179°; C2-C4-C7-C8 155°; N11-C12-S13-C14 41° | 0.0
2: C1-C2-O3-H29 -68°; C1-C2-C4-N5 74°; C4-N5-O6-H30 177°; C2-C4-C7-C8 151°; N11-C12-S13-C14 -23°; hydrogen bond O3-H···O6 2.00 Å | 3.7
3: C1-C2-O3-H29 167°; C1-C2-C4-N5 -135°; C4-N5-O6-H30 -180°; C2-C4-C7-C8 40°; N11-C12-S13-C14 -43° | 7.1
4: C1-C2-O3-H29 -32°; C1-C2-C4-N5 -88°; C4-N5-O6-H30 -176°; C2-C4-C7-C8 -146°; N11-C12-S13-C14 -38° | 9.0
5: C1-C2-O3-H29 171°; C1-C2-C4-N5 -91°; C4-N5-O6-H30 -179°; C2-C4-C7-C8 167°; N11-C12-S13-C14 -41° | 13.1

C[C@H](O)C(=O)Nc1cscc1C[C@H](O)B(O)O:

1: C1-C2-O3-H22 46°; C1-C2-C4-O5 -64°; C2-C4-N6-C7 180°; C4-N6-C7-C8 -10°; C10-C11-C12-C13 -94°; hydrogen bond O17-H···O14 2.10 Å | 0.0
2: C1-C2-O3-H22 -23°; C1-C2-C4-O5 -55°; C2-C4-N6-C7 176°; C4-N6-C7-C8 -123°; C10-C11-C12-C13 -28°; hydrogen bond O16-H···O14 2.11 Å | 1.4
3: C1-C2-O3-H22 -122°; C1-C2-C4-O5 118°; C2-C4-N6-C7 179°; C4-N6-C7-C8 5°; C10-C11-C12-C13 -107°; hydrogen bond O3-H···O5 1.97 Å; hydrogen bond O16-H···O14 2.22 Å | 8.2
4: C1-C2-O3-H22 154°; C1-C2-C4-O5 -71°; C2-C4-N6-C7 -178°; C4-N6-C7-C8 5°; C10-C11-C12-C13 -103°; hydrogen bond N6-H···O3 2.12 Å | 18.9
5: C1-C2-O3-H22 46°; C1-C2-C4-O5 -61°; C2-C4-N6-C7 -180°; C4-N6-C7-C8 2°; C10-C11-C12-C13 -99°; hydrogen bond N6-H···O3 2.02 Å | 24.6

C[C@H](O)C(=O)Nc1cscc1C[C@@H](O)B(O)O:

1: C1-C2-O3-H22 -114°; C1-C2-C4-O5 111°; C2-C4-N6-C7 174°; C4-N6-C7-C8 -12°; C10-C11-C12-C13 -101°; hydrogen bond O3-H···O5 1.97 Å; hydrogen bond N6-H···O14 1.99 Å; hydrogen bond O17-H···O14 2.28 Å | 0.0
2: C1-C2-O3-H22 168°; C1-C2-C4-O5 -75°; C2-C4-N6-C7 176°; C4-N6-C7-C8 22°; C10-C11-C12-C13 -92°; hydrogen bond O3-H···O16 2.02 Å; hydrogen bond N6-H···O3 2.12 Å; hydrogen bond O16-H···O14 2.11 Å | 2.8
3: C1-C2-O3-H22 38°; C1-C2-C4-O5 -66°; C2-C4-N6-C7 174°; C4-N6-C7-C8 17°; C10-C11-C12-C13 -100°; hydrogen bond N6-H···O3 2.02 Å; hydrogen bond O16-H···O3 2.09 Å; hydrogen bond O17-H···O14 2.22 Å | 8.4
4: C1-C2-O3-H22 168°; C1-C2-C4-O5 -66°; C2-C4-N6-C7 173°; C4-N6-C7-C8 6°; C10-C11-C12-C13 -99°; hydrogen bond N6-H···O3 2.11 Å; hydrogen bond N6-H···O14 2.24 Å; hydrogen bond O14-H···O16 2.10 Å | 13.5
5: C1-C2-O3-H22 169°; C1-C2-C4-O5 -77°; C2-C4-N6-C7 -173°; C4-N6-C7-C8 9°; C10-C11-C12-C13 107°; hydrogen bond N6-H···O14 1.92 Å; hydrogen bond O14-H···O17 2.12 Å | 20.9